Conformers (calculated, isolated molecules, atoms numbered as in the SMILES, hydrogens last, from a machine-learned potential, ±0.4 kJ/mol)

C=C[C@@H](CC[N+](=O)[O-])CS(C)(=O)=O

| conformer | shape | ΔE (kJ/mol) |
| --- | --- | --- |
| 1 | C1-C2-C3-C4 115°; C2-C3-C4-C5 -178°; C3-C4-C5-N6 56°; C4-C5-N6-O7 78°; C2-C3-C9-S10 -74° | 0.0 |
| 2 | C1-C2-C3-C4 110°; C2-C3-C4-C5 -66°; C3-C4-C5-N6 -62°; C4-C5-N6-O7 -55°; C2-C3-C9-S10 -76° | 4.9 |
| 3 | C1-C2-C3-C4 -1°; C2-C3-C4-C5 -179°; C3-C4-C5-N6 58°; C4-C5-N6-O7 76°; C2-C3-C9-S10 -76° | 5.9 |
| 4 | C1-C2-C3-C4 117°; C2-C3-C4-C5 -68°; C3-C4-C5-N6 72°; C4-C5-N6-O7 -137°; C2-C3-C9-S10 154° | 6.4 |
| 5 | C1-C2-C3-C4 122°; C2-C3-C4-C5 -66°; C3-C4-C5-N6 175°; C4-C5-N6-O7 114°; C2-C3-C9-S10 164° | 8.2 |

C=CC[C@@H](CCC(C)=O)C(C)C

| conformer | shape | ΔE (kJ/mol) |
| --- | --- | --- |
| 1 | C1-C2-C3-C4 122°; C2-C3-C4-C5 -62°; C3-C4-C5-C6 -55°; C4-C5-C6-C7 -169°; C5-C6-C7-C8 -179° | 0.0 |
| 2 | C1-C2-C3-C4 -123°; C2-C3-C4-C5 -62°; C3-C4-C5-C6 -46°; C4-C5-C6-C7 -63°; C5-C6-C7-C8 165° | 0.1 |
| 3 | C1-C2-C3-C4 -121°; C2-C3-C4-C5 -63°; C3-C4-C5-C6 -53°; C4-C5-C6-C7 -171°; C5-C6-C7-C8 174° | 0.8 |
| 4 | C1-C2-C3-C4 -122°; C2-C3-C4-C5 63°; C3-C4-C5-C6 -178°; C4-C5-C6-C7 168°; C5-C6-C7-C8 65° | 2.1 |
| 5 | C1-C2-C3-C4 124°; C2-C3-C4-C5 177°; C3-C4-C5-C6 -65°; C4-C5-C6-C7 -170°; C5-C6-C7-C8 -74° | 2.8 |